Computed deprotonation enthalpies (isolated molecules, 298.15 K, ±0.5 kcal/mol)

CC1CCCC(S)N1

ion formed	atom	deprotonation enthalpy (kcal/mol)
CC1CCCC([S-])N1	S	350.0

[N-]=[N+]=CC(=O)CCC(=O)O

ion formed	atom	deprotonation enthalpy (kcal/mol)
[N-]=[N+]=CC(=O)CCC(=O)[O-]	O	334.6
[N-]=[N+]=CC(=O)[CH-]CC(=O)O	C	341.8
[N-]=[N+]=CC(=O)C[CH-]C(=O)O	C	354.1

CS(=O)C=C=CCC(N)=O

ion formed	atom	deprotonation enthalpy (kcal/mol)
CS(=O)C=C=C[CH-]C(N)=O	C	350.2
CS(=O)C=C=CCC([NH-])=O	N	351.4
[CH2-]S(=O)C=C=CCC(N)=O	C	359.4

Nc1ccc(-c2ccc(Cl)s2)cc1

ion formed	atom	deprotonation enthalpy (kcal/mol)
[NH-]c1ccc(-c2ccc(Cl)s2)cc1	N	354.8